Molecules in contact (computed, gas phase, best geometry found, against the relaxed molecules far apart, ±0.1 kcal/mol)

pair,binding energy (kcal/mol)
CN with CC,1.8
C=C with CNC(C)=O,3.1
OCC(O)O with c1ccccc1,3.3
C[C@@H](S)CO with CF,3.4
CC(=S)CF with CS,3.9
N#CC1C=C1 with N,4.8
NCC/C=N/O with N#Cc1ccccc1,4.8
NCCS with CC=O,5.0
CP(C)CBr with C1CCOC1,5.0
c1cc[nH]c1 with CSSC,5.1
C[C@@H](Br)B(O)O with Nc1ccccc1,6.6
C[NH3+] with CP,16.6